Computed enthalpies of homolysis (isolated molecules, 298.15 K, from a machine-learned potential, ±0.02 eV)

CCCOc1cccc(C(=O)OC)c1

| bond | radicals formed | enthalpy of homolysis (eV) |
| --- | --- | --- |
| C-O | [CH2]CC + COC(=O)c1cccc([O])c1 | 3.000 |
| C-O | CCCOc1cccc(C([O])=O)c1 + [CH3] | 3.792 |
| C-C | [CH2]C + [CH2]Oc1cccc(C(=O)OC)c1 | 3.832 |
| C-C | [CH3] + [CH2]COc1cccc(C(=O)OC)c1 | 3.936 |
| C-H | CC[CH]Oc1cccc(C(=O)OC)c1 + [H] | 4.205 |
| C-H | [CH2]OC(=O)c1cccc(OCCC)c1 + [H] | 4.297 |
| C-H | C[CH]COc1cccc(C(=O)OC)c1 + [H] | 4.342 |
| C-O | CCCOc1cccc([C]=O)c1 + C[O] | 4.354 |
| C-H | [CH2]CCOc1cccc(C(=O)OC)c1 + [H] | 4.409 |
| C-O | CCC[O] + COC(=O)c1c[c]ccc1 | 4.454 |
| C-C | CCCOc1c[c]ccc1 + CO[C]=O | 4.680 |
| C-H | CCCOc1c[c]cc(C(=O)OC)c1 + [H] | 4.894 |
| C-H | CCCOc1[c]ccc(C(=O)OC)c1 + [H] | 4.912 |
| C-H | CCCOc1[c]c(C(=O)OC)ccc1 + [H] | 4.938 |
| C-H | CCCOc1cc[c]c(C(=O)OC)c1 + [H] | 4.971 |

CSc1ccc(C2CC2)cc1

| bond | radicals formed | enthalpy of homolysis (eV) |
| --- | --- | --- |
| C-S | [CH3] + [S]c1ccc(C2CC2)cc1 | 2.820 |
| C-S | C[S] + [c]1ccc(C2CC2)cc1 | 3.723 |
| C-H | [CH2]Sc1ccc(C2CC2)cc1 + [H] | 4.032 |
| C-H | CSc1ccc([C]2CC2)cc1 + [H] | 4.167 |
| C-H | CSc1ccc(C2[CH]C2)cc1 + [H] | 4.691 |
| C-H | CSc1[c]cc(C2CC2)cc1 + [H] | 4.829 |
| C-H | CSc1c[c]c(C2CC2)cc1 + [H] | 4.849 |
| C-C | CSc1cc[c]cc1 + [CH]1CC1 | 4.875 |